Geometry, computed (isolated molecules, Å, at the energy minimum)

**C=CC[C@H](F)C(C)(C)C, C8H15F**

Rotational constants (GHz): 2.687, 0.944, 0.852

24
C=CC[C@H](F)C(C)(C)C
H 2.6675 1.0959 -0.5107
C 1.9091 0.4552 -0.0607
H -2.6433 -1.6117 0.9022
C -1.3244 -2.9695 1.7924
H 0.4420 -0.1840 -2.2792
H -2.0756 -3.4233 2.4220
H 1.0083 1.4714 -2.4693
H 2.0786 -0.5594 -0.4188
H -0.7093 1.1563 -2.2089
H -0.3551 0.3373 1.4235
C -0.5321 0.1840 0.3551
H -0.3155 -3.3559 1.8648
H 0.5738 2.5590 1.0466
C 0.4122 2.4394 -0.0259
F -1.7935 0.7345 0.0908
H -0.9151 -1.4305 -0.9803
C 0.2967 0.8401 -1.9363
C 0.5188 0.9694 -0.4317
H 1.1681 3.0256 -0.5491
H 2.0599 0.4685 1.0201
H -0.5680 2.8432 -0.2709
C -1.6257 -1.9785 0.9550
C -0.6280 -1.3038 0.0653
H 0.3508 -1.7633 0.2038

**Nc1ccc(/C=C/Cl)cc1, C8H8ClN**

Rotational constants (GHz): 5.025, 0.423, 0.391

18
Nc1ccc(/C=C/Cl)cc1
H -0.6217 -3.8266 -0.3671
C -0.7671 0.0571 -1.1151
H -1.4382 -1.9183 -1.6074
C 0.0285 2.3096 -0.5141
H 0.8970 -1.5419 1.9599
H 1.0869 0.8618 1.5935
C -0.0558 0.8756 -0.2352
N -0.4277 -3.2695 0.4476
Cl 0.7941 4.8674 -0.2450
C 0.4354 -1.0962 1.0884
H 1.4128 2.9446 0.9898
C 0.5396 0.2666 0.8757
C 0.7723 3.1896 0.1580
H -0.5651 2.6738 -1.3437
C -0.2727 -1.9076 0.1954
H -1.2422 0.5009 -1.9803
H 0.3005 -3.6765 1.0097
C -0.8766 -1.3105 -0.9101

**Nc1ccc(/C=C\Cl)cc1, C8H8ClN**

Rotational constants (GHz): 3.104, 0.562, 0.476

18
Nc1ccc(/C=C\Cl)cc1
C 0.3005 -0.3936 1.5234
H -1.3233 -0.9682 3.4490
C -1.0822 -0.2059 1.5842
H 0.2901 0.7800 -2.8924
H -2.7475 -0.5591 2.6899
H 2.0641 -0.3528 0.3396
C 2.2303 0.3140 -2.5590
N -1.7675 -0.3544 2.7873
H 0.8353 -0.6967 2.4144
C -1.0459 0.3957 -0.7493
C 0.3396 0.2033 -0.8276
C 0.9727 0.4382 -2.1218
Cl 3.5965 -0.2102 -1.6434
C -1.7491 0.1974 0.4263
C 0.9985 -0.1957 0.3435
H 2.4902 0.5434 -3.5794
H -1.5836 0.7064 -1.6358
H -2.8189 0.3582 0.4510

**C=C[C@H]1CCC[C@]2(C(=O)c3ncc4nnoc4n3)SC[C@H](C)[C@@H]12, C16H18N4O2S**

Rotational constants (GHz): 0.485, 0.167, 0.147

41
C=C[C@H]1CCC[C@]2(C(=O)c3ncc4nnoc4n3)SC[C@H](C)[C@@H]12
H 0.4519 0.8620 2.8273
S -1.1105 -2.4282 -0.4070
C -1.1976 1.2509 1.4271
C 2.0402 -1.5869 -3.4596
C 0.1421 1.5449 2.0449
C -2.1519 -1.1130 3.2997
H -1.3423 3.1702 0.4341
C -1.4201 -0.2209 1.0347
C 0.9487 2.5613 1.7434
C -0.6657 -0.6533 -0.2322
H -0.6640 -0.0734 -2.3299
H -1.9404 1.4597 2.2057
N 4.9548 0.2781 -4.0818
N 2.7428 0.1276 -1.3561
H 1.7332 -2.2630 -4.2457
O 4.5465 0.7416 -2.7362
C -1.2559 -1.3127 2.0873
H -1.0944 -3.4728 1.7690
C 3.1712 -0.7913 -3.5383
C 1.6810 -0.6829 -1.3798
H 0.7197 3.2765 0.9659
H 0.2447 1.8295 -0.9522
C -1.1303 0.2226 -1.3926
H -2.0946 -1.9695 3.9712
H -2.6279 2.0475 0.0476
H -1.8614 -0.2283 3.8661
H -0.2153 -1.3575 2.4017
H -2.2059 0.0740 -1.5105
C -1.6038 -2.6094 1.3472
C 3.4515 0.0443 -2.4671
N 4.1558 -0.5805 -4.4901
H -1.1502 2.3190 -1.8941
O 1.4555 -0.7333 0.9455
H -2.4754 -0.2713 0.7293
C -0.8346 1.6876 -1.0625
C -1.5499 2.1227 0.2155
H -3.1934 -0.9936 2.9934
H -2.6793 -2.7859 1.3777
H 1.8833 2.6941 2.2685
N 1.2869 -1.5083 -2.3668
C 0.8548 -0.6780 -0.1004